Reaction enthalpies from bond strengths, computed (gas phase, 298.15 K, bond dissociation enthalpies in kcal/mol, ±0.6 kcal/mol):

N#Cc1ccc2ccc(S)cc2n1 + CCl → CSc1ccc2ccc(C#N)nc2c1 + Cl; broken S-H in N#Cc1ccc2ccc(S)cc2n1 82.0, C-Cl in CCl 83.6; formed S-C in CSc1ccc2ccc(C#N)nc2c1 70.1, H-Cl in Cl 103.0; ΔH 165.6 - 173.1 = -7.5 kcal/mol